Relaxed molecules, calculated positions (bohr). Atoms in the order of the SMILES, hydrogens last

CN(C)C1=C[C@@H](CCl)C1

Bonds of each atom but hydrogen, with their lengths:
C1: N2 2.739, H10 2.055, H11 2.057, H12 2.074
N2: C1 2.739, C3 2.731, C4 2.588
C3: N2 2.731, H13 2.056, H14 2.074, H15 2.057
C4: N2 2.588, C5 2.554, C9 2.854
C5: C4 2.554, C6 2.870, H16 2.039
C6: C5 2.870, C7 2.849, C9 2.948, H17 2.062
C7: C6 2.849, Cl8 3.391, H18 2.056, H19 2.054
Cl8: C7 3.391
C9: C4 2.854, C6 2.948, H20 2.059, H21 2.061

C6 [C@@H]: H17, C7, C9 clockwise seen from C5

21
CN(C)C1=C[C@@H](CCl)C1
C -0.942 4.459 -0.963
N 0.839 2.923 0.440
C 1.174 3.657 3.049
C 0.736 0.370 0.026
C 1.270 -1.716 1.400
C 0.786 -3.479 -0.812
C -1.403 -5.266 -0.450
Cl -2.160 -6.868 -3.341
C 0.161 -1.060 -2.376
H -0.992 3.843 -2.923
H -0.334 6.423 -0.911
H -2.861 4.344 -0.184
H 2.751 2.612 3.855
H -0.517 3.278 4.189
H 1.602 5.667 3.144
H 1.881 -2.047 3.317
H 2.429 -4.503 -1.521
H -3.092 -4.244 0.124
H -0.984 -6.725 0.934
H 1.440 -0.691 -3.947
H -1.786 -0.975 -3.048

NCCC(=O)O/N=C\c1ccc(Cl)cc1

Bonds of each atom but hydrogen, with their lengths:
N1: C2 2.758, H16 1.912, H17 1.910
C2: N1 2.758, C3 2.868, H18 2.059, H19 2.067
C3: C2 2.868, C4 2.838, H20 2.059, H21 2.058
C4: C3 2.838, O5 2.266, O6 2.594
O5: C4 2.266
O6: C4 2.594, N7 2.657
N7: O6 2.657, C8 2.423
C8: N7 2.423, C9 2.769, H22 2.048
C9: C8 2.769, C10 2.646, C15 2.649
C10: C9 2.646, C11 2.619, H23 2.045
C11: C10 2.619, C12 2.624, H24 2.039
C12: C11 2.624, Cl13 3.263, C14 2.625
Cl13: C12 3.263
C14: C12 2.625, C15 2.622, H25 2.040
C15: C9 2.649, C14 2.622, H26 2.033

N7=C8 Z: O6 and C9 on the same side

26
NCCC(=O)O/N=C\c1ccc(Cl)cc1
N -5.098 -7.537 0.279
C -2.387 -7.818 0.698
C -0.981 -5.534 -0.319
C -1.596 -3.206 1.184
O -2.980 -3.126 2.977
O -0.491 -0.963 0.495
N 1.133 -1.165 -1.598
C 2.166 0.959 -2.140
C 2.014 3.495 -1.038
C 3.553 5.320 -2.180
C 3.609 7.796 -1.328
C 2.092 8.462 0.707
Cl 2.133 11.537 1.799
C 0.545 6.694 1.878
C 0.502 4.219 1.013
H -5.791 -6.253 1.514
H -5.994 -9.187 0.632
H -1.744 -9.474 -0.343
H -1.884 -8.094 2.684
H 1.059 -5.812 -0.268
H -1.475 -5.195 -2.288
H 3.412 0.774 -3.755
H 4.728 4.788 -3.767
H 4.803 9.190 -2.215
H -0.620 7.257 3.455
H -0.705 2.867 1.933

COC(=O)[C@@H]1CC[C@@H](C#N)C1=O

Bonds of each atom but hydrogen, with their lengths:
C1: O2 2.712, H13 2.053, H14 2.047, H15 2.053
O2: C1 2.712, C3 2.517
C3: O2 2.517, O4 2.278, C5 2.849
O4: C3 2.278
C5: C3 2.849, C6 2.885, C11 2.906, H16 2.062
C6: C5 2.885, C7 2.895, H17 2.061, H18 2.053
C7: C6 2.895, C8 2.891, H19 2.061, H20 2.053
C8: C7 2.891, C9 2.749, C11 2.909, H21 2.068
C9: C8 2.749, N10 2.184
N10: C9 2.184
C11: C5 2.906, C8 2.909, O12 2.262
O12: C11 2.262

C8 [C@@H]: H21, C9, C11 clockwise seen from C7

21
COC(=O)[C@@H]1CC[C@@H](C#N)C1=O
C 5.405 1.305 4.298
O 3.256 1.987 2.790
C 1.708 0.074 2.260
O 1.972 -2.051 3.036
C -0.382 0.871 0.496
C -2.886 -0.499 0.913
C -4.084 -0.650 -1.718
C -1.831 -1.279 -3.417
C -2.175 -0.748 -6.092
N -2.507 -0.288 -8.201
C 0.368 0.214 -2.234
O 2.314 0.751 -3.255
H 4.792 0.575 6.116
H 6.483 3.030 4.526
H 6.514 -0.126 3.329
H -0.589 2.921 0.563
H -2.488 -2.391 1.626
H -4.089 0.461 2.272
H -4.868 1.174 -2.271
H -5.577 -2.053 -1.843
H -1.329 -3.272 -3.191